## Conformers of NS(=O)(=O)CO[C@@H]1C[C@H]2CCCC[C@H]2CS1 (calculated, isolated molecules, atoms numbered as in the SMILES, hydrogens last, from a machine-learned potential, ±0.4 kJ/mol)

conformer: shape | relative energy (kJ/mol)
- 1: H17-N1-S2-O3 128°; N1-S2-C5-O6 -179°; S2-C5-O6-C7 87°; C5-O6-C7-C8 -170°; O6 on C7 axial; C10 on C9 equatorial; C13 on C14 axial; C8 on C9 axial; C15 on C14 equatorial | 0.0
- 2: H17-N1-S2-O3 -133°; N1-S2-C5-O6 -179°; S2-C5-O6-C7 88°; C5-O6-C7-C8 -162°; O6 on C7 equatorial; C10 on C9 axial; C13 on C14 equatorial; C8 on C9 equatorial; C15 on C14 axial | 13.8
- 3: H17-N1-S2-O3 -151°; N1-S2-C5-O6 -47°; S2-C5-O6-C7 -67°; C5-O6-C7-C8 -122°; O6 on C7 equatorial; C10 on C9 axial; C13 on C14 equatorial; C8 on C9 equatorial; C15 on C14 axial | 16.2
- 4: H17-N1-S2-O3 -125°; N1-S2-C5-O6 64°; S2-C5-O6-C7 -177°; C5-O6-C7-C8 -166°; O6 on C7 equatorial; C10 on C9 axial; C13 on C14 equatorial; C8 on C9 equatorial; C15 on C14 axial | 20.6